## Reaction enthalpies from bond strengths (computed, isolated molecules, 298.15 K, bond dissociation enthalpies in kcal/mol, machine-learned potential, ±0.5 kcal/mol)

CCC(O)C(=O)OCC(C)=O + Br (hydrogen bromide) -> CC(=O)COC(=O)C(O)C(C)Br + [H][H] (hydrogen): ΔH 12.8 kcal/mol
  broken: C-H in CCC(O)C(=O)OCC(C)=O 99.7, Br-H in Br (hydrogen bromide) 87.2
  formed: C-Br in CC(=O)COC(=O)C(O)C(C)Br 70.0, H-H in [H][H] (hydrogen) 104.1

Cc1ccc(CN)o1 + Br (hydrogen bromide) -> NBr + Cc1ccc(C)o1: ΔH 18.6 kcal/mol
  broken: N-C in Cc1ccc(CN)o1 69.7, Br-H in Br (hydrogen bromide) 87.2
  formed: N-Br in NBr 52.1, C-H in Cc1ccc(C)o1 86.2